## Electron affinities of radicals, computed (isolated molecules, 298.15 K, ±2 kJ/mol)

radical                            anion                               electron affinity (kJ/mol)
COc1cccc(C=CC[NH])c1               COc1cccc(C=CC[NH-])c1               112.5
OB(O)C[N]c1cncs1                   OB(O)C[N-]c1cncs1                   152.3
C#CCNC(=O)N[CH]C(N)=O              C#CCNC(=O)N[CH-]C(N)=O              165.1
C#Cc1cccc(NC([CH2])=O)c1           C#Cc1cccc(NC([CH2-])=O)c1           198.7
[CH2]C(=O)NCNS(=O)(=O)CS(C)(=O)=O  [CH2-]C(=O)NCNS(=O)(=O)CS(C)(=O)=O  231.2
[CH2]C(=O)c1cccc2ccc(C=O)cc12      [CH2-]C(=O)c1cccc2ccc(C=O)cc12      239.1
C#Cc1cccc([N]C(C)=O)c1             C#Cc1cccc([N-]C(C)=O)c1             275.8
[CH2]S(=O)(=O)CS(=O)(=O)NCNC(C)=O  [CH2-]S(=O)(=O)CS(=O)(=O)NCNC(C)=O  294.8
C#CCNC(=O)[N]CC(N)=O               C#CCNC(=O)[N-]CC(N)=O               298.1
[C]#CCC[SiH2]Br                    [C-]#CCC[SiH2]Br                    304.2
C#CC[N]C(=O)NCC(N)=O               C#CC[N-]C(=O)NCC(N)=O               305.2
[C]#Cc1cccc(NC(C)=O)c1             [C-]#Cc1cccc(NC(C)=O)c1             319.2
C#CCNC(=O)NCC([NH])=O              C#CCNC(=O)NCC([NH-])=O              334.9
[O]B(O)CNc1cncs1                   [O-]B(O)CNc1cncs1                   341.9
CC(=O)[N]CNS(=O)(=O)CS(C)(=O)=O    CC(=O)[N-]CNS(=O)(=O)CS(C)(=O)=O    344.7
CC(=O)NCNS(=O)(=O)[CH]S(C)(=O)=O   CC(=O)NCNS(=O)(=O)[CH-]S(C)(=O)=O   356.2
[C]#CCNC(=O)NCC(N)=O               [C-]#CCNC(=O)NCC(N)=O               363.7
CC(=O)NC[N]S(=O)(=O)CS(C)(=O)=O    CC(=O)NC[N-]S(=O)(=O)CS(C)(=O)=O    390.9